Conformers (calculated, gas phase, atoms numbered as in the SMILES, hydrogens last, ±0.4 kJ/mol)

CC#CN1[C@H](Cl)[C@@H](C(F)F)S[C@@H]1N(C)CP(C)C:

| conformer | shape | relative energy (kJ/mol) |
| --- | --- | --- |
| 1 | C5-C7-C8-F9 -65°; S11-C12-N13-C14 73°; C12-N13-C15-P16 -156°; N13-C15-P16-C17 77° | 0.0 |
| 2 | C5-C7-C8-F9 -180°; S11-C12-N13-C14 75°; C12-N13-C15-P16 -154°; N13-C15-P16-C17 79° | 5.6 |
| 3 | C5-C7-C8-F9 54°; S11-C12-N13-C14 -57°; C12-N13-C15-P16 114°; N13-C15-P16-C17 -55° | 7.9 |
| 4 | C5-C7-C8-F9 -59°; S11-C12-N13-C14 -58°; C12-N13-C15-P16 115°; N13-C15-P16-C17 -55° | 9.0 |
| 5 | C5-C7-C8-F9 -63°; S11-C12-N13-C14 -72°; C12-N13-C15-P16 -111°; N13-C15-P16-C17 -46° | 9.9 |

CC#CN1[C@H](N(C)CP(C)C)S[C@@H](C(F)F)[C@H]1Cl:

| conformer | shape | relative energy (kJ/mol) |
| --- | --- | --- |
| 1 | N4-C5-N6-C7 -61°; C5-N6-C8-P9 -111°; N6-C8-P9-C10 54°; S12-C13-C14-F15 -65° | 0.0 |
| 2 | N4-C5-N6-C7 -47°; C5-N6-C8-P9 144°; N6-C8-P9-C10 -177°; S12-C13-C14-F15 180° | 2.8 |
| 3 | N4-C5-N6-C7 169°; C5-N6-C8-P9 140°; N6-C8-P9-C10 -59°; S12-C13-C14-F15 -65° | 2.9 |
| 4 | N4-C5-N6-C7 169°; C5-N6-C8-P9 155°; N6-C8-P9-C10 -177°; S12-C13-C14-F15 -83° | 11.9 |
| 5 | N4-C5-N6-C7 91°; C5-N6-C8-P9 -150°; N6-C8-P9-C10 178°; S12-C13-C14-F15 38° | 20.7 |

CC#CN1CC[C@H](O[C@](S)(Br)[C@@H]2[C@H](C)[C@H](S)C[C@H]2N(C)C)SC1:

| conformer | shape | relative energy (kJ/mol) |
| --- | --- | --- |
| 1 | C6-C7-O8-C9 124°; C7-O8-C9-S10 48°; O8-C9-S10-H32 76°; O8-C9-C12-C13 69°; C13-C15-S16-H39 68° | 0.0 |
| 2 | C6-C7-O8-C9 139°; C7-O8-C9-S10 44°; O8-C9-S10-H32 78°; O8-C9-C12-C13 68°; C13-C15-S16-H39 168° | 8.8 |
| 3 | C6-C7-O8-C9 142°; C7-O8-C9-S10 43°; O8-C9-S10-H32 68°; O8-C9-C12-C13 -61°; C13-C15-S16-H39 64° | 27.4 |
| 4 | C6-C7-O8-C9 142°; C7-O8-C9-S10 43°; O8-C9-S10-H32 61°; O8-C9-C12-C13 -160°; C13-C15-S16-H39 -72° | 27.9 |
| 5 | C6-C7-O8-C9 125°; C7-O8-C9-S10 51°; O8-C9-S10-H32 57°; O8-C9-C12-C13 -173°; C13-C15-S16-H39 164° | 29.3 |

CC#CN1CC[C@H](O[C@@](S)(Br)[C@H]2[C@H](C)[C@H](S)C[C@@H]2N(C)C)SC1:

| conformer | shape | relative energy (kJ/mol) |
| --- | --- | --- |
| 1 | C6-C7-O8-C9 117°; C7-O8-C9-S10 -51°; O8-C9-S10-H32 -93°; O8-C9-C12-C13 -50°; C13-C15-S16-H39 65° | 0.0 |
| 2 | C6-C7-O8-C9 126°; C7-O8-C9-S10 -57°; O8-C9-S10-H32 -56°; O8-C9-C12-C13 70°; C13-C15-S16-H39 71° | 6.3 |
| 3 | C6-C7-O8-C9 120°; C7-O8-C9-S10 -56°; O8-C9-S10-H32 -58°; O8-C9-C12-C13 64°; C13-C15-S16-H39 65° | 8.9 |
| 4 | C6-C7-O8-C9 119°; C7-O8-C9-S10 -54°; O8-C9-S10-H32 -92°; O8-C9-C12-C13 -59°; C13-C15-S16-H39 167° | 13.8 |
| 5 | C6-C7-O8-C9 119°; C7-O8-C9-S10 -55°; O8-C9-S10-H32 -59°; O8-C9-C12-C13 61°; C13-C15-S16-H39 65° | 20.4 |

CC#COB(OCB(O)O)c1snc(C#N)c1OC:

| conformer | shape | relative energy (kJ/mol) |
| --- | --- | --- |
| 1 | C3-O4-B5-O6 6°; O4-B5-O6-C7 -163°; B5-O6-C7-B8 146°; O6-C7-B8-O9 0°; C7-B8-O9-H25 0°; hydrogen bond O9-H···O6 2.16 Å | 0.0 |
| 2 | C3-O4-B5-O6 -25°; O4-B5-O6-C7 -14°; B5-O6-C7-B8 95°; O6-C7-B8-O9 13°; C7-B8-O9-H25 -2° | 17.8 |
| 3 | C3-O4-B5-O6 -21°; O4-B5-O6-C7 -16°; B5-O6-C7-B8 96°; O6-C7-B8-O9 13°; C7-B8-O9-H25 -2° | 18.4 |
| 4 | C3-O4-B5-O6 1°; O4-B5-O6-C7 -175°; B5-O6-C7-B8 -98°; O6-C7-B8-O9 -178°; C7-B8-O9-H25 179° | 20.6 |
| 5 | C3-O4-B5-O6 5°; O4-B5-O6-C7 3°; B5-O6-C7-B8 175°; O6-C7-B8-O9 -179°; C7-B8-O9-H25 0°; hydrogen bond O10-H···O6 2.21 Å | 22.3 |

CC#COCN[C@H]1CCS1:

| conformer | shape | relative energy (kJ/mol) |
| --- | --- | --- |
| 1 | C3-O4-C5-N6 66°; O4-C5-N6-C7 62°; C5-N6-C7-C8 172° | 0.0 |
| 2 | C3-O4-C5-N6 -64°; O4-C5-N6-C7 -60°; C5-N6-C7-C8 85° | 2.6 |
| 3 | C3-O4-C5-N6 -59°; O4-C5-N6-C7 -57°; C5-N6-C7-C8 -168° | 9.3 |
| 4 | C3-O4-C5-N6 59°; O4-C5-N6-C7 59°; C5-N6-C7-C8 83° | 12.4 |
| 5 | C3-O4-C5-N6 180°; O4-C5-N6-C7 -62°; C5-N6-C7-C8 -168° | 15.2 |